Calculated reaction enthalpies from bond strengths (gas phase, 298.15 K, bond dissociation enthalpies in kcal/mol, from a machine-learned potential, ±0.5 kcal/mol)

N#Cc1cc(N)[nH]n1 + hydrogen chloride, Cl -> NCl + N#Cc1cc[nH]n1: ΔH 31.4 kcal/mol
  broken: N-C in N#Cc1cc(N)[nH]n1 110.2, Cl-H in hydrogen chloride, Cl 103.0
  formed: N-Cl in NCl 61.3, C-H in N#Cc1cc[nH]n1 120.5

CCC1CCC(C(C)C)C1 + hydrogen peroxide, OO -> CC(C)C1CCC(O)C1 + ethanol, CCO: ΔH -51.7 kcal/mol
  broken: C-C in CCC1CCC(C(C)C)C1 85.1, O-O in hydrogen peroxide, OO 50.1
  formed: C-O in CC(C)C1CCC(O)C1 93.0, C-O in ethanol, CCO 93.9

C[Si](C)(C)c1ccn[nH]1 + chlorine, ClCl -> C[Si](C)(C)c1[nH]ncc1Cl + hydrogen chloride, Cl: ΔH -27.9 kcal/mol
  broken: C-H in C[Si](C)(C)c1ccn[nH]1 119.9, Cl-Cl in chlorine, ClCl 57.8
  formed: C-Cl in C[Si](C)(C)c1[nH]ncc1Cl 102.6, H-Cl in hydrogen chloride, Cl 103.0